Bonds broken and formed (calculated, isolated molecules, 298.15 K, bond dissociation enthalpies in kJ/mol, ±2 kJ/mol)

OCc1ccc(Br)o1 + N (ammonia) → NO (hydroxylamine) + Cc1ccc(Br)o1: ΔH 143.1 kJ/mol
  broken: O-C in OCc1ccc(Br)o1 323.1, N-H in N (ammonia) 448.6
  formed: O-N in NO (hydroxylamine) 265.9, C-H in Cc1ccc(Br)o1 362.7

CC(=O)C(C)CCN(C)C + O (water) → CN(C)CO + CC(=O)C(C)C: ΔH 43.4 kJ/mol
  broken: C-C in CC(=O)C(C)CCN(C)C 351.7, O-H in O (water) 496.4
  formed: C-O in CN(C)CO 377.3, C-H in CC(=O)C(C)C 427.4